Calculated bond lengths and angles (isolated molecules, atoms numbered as in the SMILES, hydrogens last)

**NCc1cccc(/C=C/C(F)F)c1**

bond,length (Å)
N1-C2,1.460
C2-C3,1.509
C3:C4,1.395
C4:C5,1.389
C5:C6,1.389
C6:C7,1.397
C7-C8,1.466
C8=C9,1.336
C9-C10,1.482
C10-F11,1.363
C10-F12,1.363
C7:C13,1.398
C13:C3,1.390

angle,value (degrees)
N1-C2-C3,111.4
C2-C3-C4,120.1
C2-C3-C13,120.7
C4-C3-C13,119.2
C3-C4-C5,120.5
C4-C5-C6,119.9
C5-C6-C7,120.5
C6-C7-C8,118.6
C6-C7-C13,118.9
C8-C7-C13,122.4
C7-C8-C9,126.7
C8-C9-C10,121.1
C9-C10-F11,110.5
C9-C10-F12,110.5

**NCc1cccc(/C=C\C(F)F)c1**

bond,length (Å)
N1-C2,1.462
C2-C3,1.507
C3:C4,1.395
C4:C5,1.389
C5:C6,1.389
C6:C7,1.397
C7-C8,1.470
C8=C9,1.338
C9-C10,1.487
C10-F11,1.368
C10-F12,1.360
C7:C13,1.400
C13:C3,1.392

angle,value (degrees)
N1-C2-C3,110.9
C2-C3-C4,120.4
C2-C3-C13,120.4
C4-C3-C13,119.2
C3-C4-C5,120.2
C4-C5-C6,120.3
C5-C6-C7,120.4
C6-C7-C8,118.9
C6-C7-C13,118.7
C8-C7-C13,122.4
C7-C8-C9,127.4
C8-C9-C10,124.9
C9-C10-F11,111.2
C9-C10-F12,109.2

**NCc1cccc(/C=C/[C@H]2CO2)c1**

bond,length (Å)
N1-C2,1.461
C2-C3,1.509
C3:C4,1.396
C4:C5,1.388
C5:C6,1.389
C6:C7,1.397
C7-C8,1.467
C8=C9,1.337
C9-C10,1.478
C10-C11,1.469
C11-O12,1.428
C7:C13,1.399
C13:C3,1.390
O12-C10,1.425

angle,value (degrees)
N1-C2-C3,111.6
C2-C3-C4,119.9
C2-C3-C13,120.8
C4-C3-C13,119.3
C3-C4-C5,120.3
C4-C5-C6,120.0
C5-C6-C7,120.7
C6-C7-C8,118.5
C6-C7-C13,118.6
C8-C7-C13,122.9
C7-C8-C9,126.4
C8-C9-C10,122.9
C9-C10-C11,121.5
C9-C10-O12,117.1